Heats of reaction, computed (isolated molecules, 298.15 K, ±0.7 kcal/mol)

reaction: type | heat of reaction (kcal/mol)
C#CCc1cccc(OP(=O)(OC)OC)c1 + C = C#C + CCc1cccc(OP(=O)(OC)OC)c1: exchange of groups with methane | 6.1
C#CCc1cccc(OP(=O)(OC)OC)c1 + O = C#CCc1cccc(OP(=O)(O)OC)c1 + CO: hydrolysis of the phosphate | 3.8
C#CCc1cccc(OP(=O)(OC)OC)c1 + ClCl = C#CCc1cc(Cl)cc(OP(=O)(OC)OC)c1 + Cl: chlorination of the aromatic ring | -29.1
C#CCc1cccc(OP(=O)(OC)OC)c1 + O[N+](=O)[O-] = C#CCc1cc(OP(=O)(OC)OC)cc([N+](=O)[O-])c1 + O: nitration of the aromatic ring with nitric acid | -29.9
O=C(O)c1nccc([N+](=O)[O-])n1 + O[N+](=O)[O-] = O=C(O)c1nc([N+](=O)[O-])cc([N+](=O)[O-])n1 + O: nitration of the aromatic ring with nitric acid | -21.3
O=C(O)c1nccc([N+](=O)[O-])n1 + C = Cc1nccc([N+](=O)[O-])n1 + O=CO: exchange of groups with methane | -0.4
O=C(O)c1nccc([N+](=O)[O-])n1 + CN = CNC(=O)c1nccc([N+](=O)[O-])n1 + O: condensation of the acid with methylamine | -11.6
O=C(O)c1nccc([N+](=O)[O-])n1 + ClCl = O=C(O)c1nc(Cl)cc([N+](=O)[O-])n1 + Cl: chlorination of the aromatic ring | -28.6
CC(=O)c1ccc(C)o1 + CN = CN=C(C)c1ccc(C)o1 + O: imine formation with methylamine | 0.1
CC(=O)c1ccc(C)o1 + ClCl = CC(=O)c1ccc(CCl)o1 + Cl: chlorination of a saturated carbon | -25.0
CC(=O)c1ccc(C)o1 + O[N+](=O)[O-] = CC(=O)c1oc(C)cc1[N+](=O)[O-] + O: nitration of the aromatic ring with nitric acid | -21.1
CC(=O)c1ccc(C)o1 + ClCl = CC(=O)c1oc(C)cc1Cl + Cl: chlorination of the aromatic ring | -24.8
C=CC1CCNC1 + Cl = ClCCC1CCNC1: addition of hydrogen chloride to the C=C bond | -14.6
C=CC1CCNC1 + O = OCCC1CCNC1: addition of water to the C=C bond | -11.2
C=CC1CCNC1 + Cl = CC(Cl)C1CCNC1: addition of hydrogen chloride to the C=C bond | -18.2
C=CC1CCNC1 + Br = CC(Br)C1CCNC1: addition of hydrogen bromide to the C=C bond | -19.9
NC(=O)c1ncon1 + O[N+](=O)[O-] = NC(=O)c1noc([N+](=O)[O-])n1 + O: nitration of the aromatic ring with nitric acid | -14.1
NC(=O)c1ncon1 + ClCl = NC(=O)c1noc(Cl)n1 + Cl: chlorination of the aromatic ring | -24.8
NC(=O)c1ncon1 + O = N + O=C(O)c1ncon1: hydrolysis of the C(=O)-N bond | 5.4
CCc1cc2cccc(S)c2[nH]1 + ClCl = CCc1cc2ccc(Cl)c(S)c2[nH]1 + Cl: chlorination of the aromatic ring | -28.7
CCc1cc2cccc(S)c2[nH]1 + O[N+](=O)[O-] = CCc1[nH]c2c(S)cccc2c1[N+](=O)[O-] + O: nitration of the aromatic ring with nitric acid | -32.1
CCc1cc2cccc(S)c2[nH]1 + C = CC + Cc1cc2cccc(S)c2[nH]1: exchange of groups with methane | 2.3
CCc1cc2cccc(S)c2[nH]1 + O[N+](=O)[O-] = CCc1cc2cc([N+](=O)[O-])cc(S)c2[nH]1 + O: nitration of the aromatic ring with nitric acid | -32.1
O=CC(C=Cc1ccc(F)cc1)C1CCC1 + Br = O=CC(C(Br)Cc1ccc(F)cc1)C1CCC1: addition of hydrogen bromide to the C=C bond | -13.9
O=CC(C=Cc1ccc(F)cc1)C1CCC1 + ClCl = O=CC(C=Cc1ccc(F)cc1)C1CC(Cl)C1 + Cl: chlorination of a saturated carbon | -32.2
O=CC(C=Cc1ccc(F)cc1)C1CCC1 + O[N+](=O)[O-] = O=CC(C=Cc1ccc(F)c([N+](=O)[O-])c1)C1CCC1 + O: nitration of the aromatic ring with nitric acid | -22.3
O=CC(C=Cc1ccc(F)cc1)C1CCC1 + C#N = N#CC(O)C(C=Cc1ccc(F)cc1)C1CCC1: addition of hydrogen cyanide to the carbonyl group | -15.9
C=CCCC(Br)c1cccs1 + O = OCCCCC(Br)c1cccs1: addition of water to the C=C bond | -7.8
C=CCCC(Br)c1cccs1 + Br = CC(Br)CCC(Br)c1cccs1: addition of hydrogen bromide to the C=C bond | -19.8
C=CCCC(Br)c1cccs1 + ClCl = C=CCC(Cl)C(Br)c1cccs1 + Cl: chlorination of a saturated carbon | -28.9
C=CCCC(Br)c1cccs1 + [H][H] = CCCCC(Br)c1cccs1: hydrogenation of the C=C bond | -29.6